**Conformers (computed, isolated molecules, atoms numbered as in the SMILES, hydrogens last, from a machine-learned potential, ±0.4 kJ/mol)**

C#C[C@@H]1c2ncnnc2CC[C@@H]1Oc1ccc(OC(F)(F)F)cn1

| conformer | shape | ΔE (kJ/mol) |
| --- | --- | --- |
| 1 | C11-C12-O13-C14 164°; C12-O13-C14-C15 178°; C16-C17-O18-C19 92°; C17-O18-C19-F20 -180° | 0.0 |
| 2 | C11-C12-O13-C14 166°; C12-O13-C14-C15 175°; C16-C17-O18-C19 87°; C17-O18-C19-F20 60° | 0.1 |
| 3 | C11-C12-O13-C14 83°; C12-O13-C14-C15 177°; C16-C17-O18-C19 87°; C17-O18-C19-F20 60° | 3.0 |
| 4 | C11-C12-O13-C14 164°; C12-O13-C14-C15 178°; C16-C17-O18-C19 179°; C17-O18-C19-F20 -179° | 4.6 |

C#C[C@@H]1c2ncsc2[C@@H](CO)[C@@H]1C

| conformer | shape | ΔE (kJ/mol) |
| --- | --- | --- |
| 1 | C8-C9-C10-O11 56°; C9-C10-O11-H20 -59° | 0.0 |
| 2 | C8-C9-C10-O11 -66°; C9-C10-O11-H20 174° | 0.7 |
| 3 | C8-C9-C10-O11 -67°; C9-C10-O11-H20 80° | 2.8 |
| 4 | C8-C9-C10-O11 -64°; C9-C10-O11-H20 70° | 3.7 |
| 5 | C8-C9-C10-O11 -180°; C9-C10-O11-H20 -179° | 5.7 |

C#C[C@@H]1c2ncsc2[C@@H](CO)[C@H]1C

| conformer | shape | ΔE (kJ/mol) |
| --- | --- | --- |
| 1 | C8-C9-C10-O11 57°; C9-C10-O11-H20 -63° | 0.0 |
| 2 | C8-C9-C10-O11 -64°; C9-C10-O11-H20 70° | 4.4 |
| 3 | C8-C9-C10-O11 57°; C9-C10-O11-H20 -172° | 5.2 |
| 4 | C8-C9-C10-O11 -65°; C9-C10-O11-H20 176° | 6.4 |
| 5 | C8-C9-C10-O11 180°; C9-C10-O11-H20 178° | 9.1 |

C#C[C@@H]1c2nncnc2CO[C@H]1C(C)=O

| conformer | shape | ΔE (kJ/mol) |
| --- | --- | --- |
| 1 | O11-C12-C13-C14 -69° | 0.0 |
| 2 | O11-C12-C13-C14 -57° | 0.3 |
| 3 | O11-C12-C13-C14 36° | 2.6 |
| 4 | O11-C12-C13-C14 -155° | 5.0 |

C#C[C@@H]1c2nonc2[C@@H]1N

| conformer | shape | ΔE (kJ/mol) |
| --- | --- | --- |
| 1 | C8-C9-N10-H14 -175° | 0.0 |
| 2 | C8-C9-N10-H14 -47° | 3.4 |
| 3 | C8-C9-N10-H14 74° | 12.7 |

C#C[C@@H]1c2nonc2[C@H]1N

| conformer | shape | ΔE (kJ/mol) |
| --- | --- | --- |
| 1 | C8-C9-N10-H14 -86° | 0.0 |
| 2 | C8-C9-N10-H14 175° | 0.4 |